## Computed conformers (isolated molecules, atoms numbered as in the SMILES, hydrogens last, machine-learned potential, ±0.1 kcal/mol)

### C[C@@H](c1cnc(N(C)C)nc1C#N)n1ncnc1C(F)(F)CN

conformer,shape,energy above the lowest (kcal/mol)
1,C1-C2-C3-C4 73°; N5-C6-N7-C8 170°; C1-C2-N14-N15 -35°; N17-C18-C19-F20 -28°; C18-C19-C22-N23 67°,0.00
2,C1-C2-C3-C4 75°; N5-C6-N7-C8 12°; C1-C2-N14-N15 -44°; N17-C18-C19-F20 127°; C18-C19-C22-N23 61°,0.67
3,C1-C2-C3-C4 86°; N5-C6-N7-C8 -12°; C1-C2-N14-N15 -27°; N17-C18-C19-F20 -177°; C18-C19-C22-N23 -62°,1.50
4,C1-C2-C3-C4 8°; N5-C6-N7-C8 -10°; C1-C2-N14-N15 91°; N17-C18-C19-F20 -135°; C18-C19-C22-N23 -62°,1.83
5,C1-C2-C3-C4 -139°; N5-C6-N7-C8 171°; C1-C2-N14-N15 -70°; N17-C18-C19-F20 125°; C18-C19-C22-N23 180°,2.30

### C[C@@H](c1cnc(NN)c(Cl)c1)c1cccc2ccccc12

conformer,shape,energy above the lowest (kcal/mol)
1,C1-C2-C3-C4 94°; N5-C6-N7-N8 15°; C6-N7-N8-H28 -84°; C1-C2-C12-C13 -15°,0.00
2,C1-C2-C3-C4 12°; N5-C6-N7-N8 15°; C6-N7-N8-H28 29°; C1-C2-C12-C13 -97°,0.44
3,C1-C2-C3-C4 -8°; N5-C6-N7-N8 15°; C6-N7-N8-H28 28°; C1-C2-C12-C13 108°,0.78
4,C1-C2-C3-C4 -9°; N5-C6-N7-N8 -15°; C6-N7-N8-H28 -31°; C1-C2-C12-C13 108°,0.80

### C[C@@H](c1cnc2cocc2n1)C1CCC1

conformer,shape,energy above the lowest (kcal/mol)
1,C1-C2-C3-C4 -129°; C1-C2-C12-C13 172°,0.00
2,C1-C2-C3-C4 -146°; C1-C2-C12-C13 -171°,0.68
3,C1-C2-C3-C4 61°; C1-C2-C12-C13 74°,1.05
4,C1-C2-C3-C4 -144°; C1-C2-C12-C13 -175°,1.48
5,C1-C2-C3-C4 42°; C1-C2-C12-C13 -69°,1.71